Conformers of C1C[C@H]2CCN[C@H]3[C@@H](NC[C@H]4C[C@@H]5CCS[C@@H]5N4)CSC[C@@]23C1 (calculated, gas phase, atoms numbered as in the SMILES, hydrogens last, machine-learned potential, ±0.1 kcal/mol):

conformer	shape	ΔE (kcal/mol)
1	C7-C8-N9-C10 -70°; C8-N9-C10-C11 105°; N9-C10-C11-C12 67°; C2 on C3 equatorial; C8 on C7 equatorial; C21 on C22 axial; C23 on C22 equatorial; N6 on C7 axial; N9 on C8 equatorial; C23 on C22 axial; C3 on C22 equatorial	0.00
2	C7-C8-N9-C10 -88°; C8-N9-C10-C11 -95°; N9-C10-C11-C12 -66°; C2 on C3 equatorial; C8 on C7 equatorial; C21 on C22 axial; C23 on C22 equatorial; N6 on C7 axial; N9 on C8 equatorial; C23 on C22 axial; C3 on C22 equatorial	2.23
3	C7-C8-N9-C10 -76°; C8-N9-C10-C11 -62°; N9-C10-C11-C12 -170°; C2 on C3 equatorial; C8 on C7 equatorial; C21 on C22 axial; C23 on C22 equatorial; N6 on C7 axial; N9 on C8 equatorial; C23 on C22 axial; C3 on C22 equatorial	2.66
4	C7-C8-N9-C10 -127°; C8-N9-C10-C11 -63°; N9-C10-C11-C12 82°; C2 on C3 equatorial; C8 on C7 equatorial; C21 on C22 axial; C23 on C22 equatorial; N6 on C7 axial; N9 on C8 equatorial; C23 on C22 axial; C3 on C22 equatorial	2.93
5	C7-C8-N9-C10 -138°; C8-N9-C10-C11 92°; N9-C10-C11-C12 -180°; C2 on C3 equatorial; C8 on C7 equatorial; C21 on C22 axial; C23 on C22 equatorial; N6 on C7 axial; N9 on C8 equatorial; C23 on C22 axial; C3 on C22 equatorial	3.63